Effects of one substituent, computed (gas phase, 298.15 K, ±0.5 kcal/mol):

**Bond dissociation enthalpy**

substituent: molecule | product | bond dissociation enthalpy (kcal/mol)
- methyl: CN1CCNCC1 | CN1[CH]CNCC1 + [H] | 92.6
- acetyl: CC(=O)N1CCNCC1 | CC(=O)N1[CH]CNCC1 + [H] | 93.1
- chloro: ClN1CCNCC1 | ClN1[CH]CNCC1 + [H] | 95.7
- acetamido: CC(=O)NN1CCNCC1 | CC(=O)NN1[CH]CNCC1 + [H] | 94.6
- methylthio: CSN1CCNCC1 | CSN1[CH]CNCC1 + [H] | 93.7
- aminomethyl: NCN1CCNCC1 | NCN1[CH]CNCC1 + [H] | 92.2
- carbamoyl: NC(=O)N1CCNCC1 | NC(=O)N1[CH]CNCC1 + [H] | 92.7
- H: C1CNCCN1 | [CH]1CNCCN1 + [H] | 92.6
- carboxy: O=C(O)N1CCNCC1 | O=C(O)N1[CH]CNCC1 + [H] | 95.1
- acetoxy: CC(=O)ON1CCNCC1 | CC(=O)ON1[CH]CNCC1 + [H] | 96.2
- mercapto: SN1CCNCC1 | SN1[CH]CNCC1 + [H] | 92.7
- cyclopropyl: C1CN(C2CC2)CCN1 | [CH]1CNCCN1C1CC1 + [H] | 93.1
- cyano: N#CN1CCNCC1 | N#CN1[CH]CNCC1 + [H] | 95.6
- phenyl: c1ccc(N2CCNCC2)cc1 | [CH]1CNCCN1c1ccccc1 + [H] | 91.2
- dimethylamino: CN(C)N1CCNCC1 | CN(C)N1[CH]CNCC1 + [H] | 92.7
- hydroxymethyl: OCN1CCNCC1 | OCN1[CH]CNCC1 + [H] | 92.3
- benzyl: c1ccc(CN2CCNCC2)cc1 | [CH]1CNCCN1Cc1ccccc1 + [H] | 92.8
- formyl: O=CN1CCNCC1 | O=CN1[CH]CNCC1 + [H] | 94.7
- ethyl: CCN1CCNCC1 | CCN1[CH]CNCC1 + [H] | 92.7
- methoxycarbonyl: COC(=O)N1CCNCC1 | COC(=O)N1[CH]CNCC1 + [H] | 94.3
- vinyl: C=CN1CCNCC1 | C=CN1[CH]CNCC1 + [H] | 93.0
- trifluoromethyl: FC(F)(F)N1CCNCC1 | FC(F)(F)N1[CH]CNCC1 + [H] | 96.1
- ethynyl: C#CN1CCNCC1 | C#CN1[CH]CNCC1 + [H] | 93.7
- isopropyl: CC(C)N1CCNCC1 | CC(C)N1[CH]CNCC1 + [H] | 91.6
- amino: NN1CCNCC1 | NN1[CH]CNCC1 + [H] | 93.6
- hydroxy: ON1CCNCC1 | ON1[CH]CNCC1 + [H] | 95.5
- tert-butyl: CC(C)(C)N1CCNCC1 | CC(C)(C)N1[CH]CNCC1 + [H] | 91.8
- nitro: O=[N+]([O-])N1CCNCC1 | O=[N+]([O-])N1[CH]CNCC1 + [H] | 94.2
- methoxy: CON1CCNCC1 | CON1[CH]CNCC1 + [H] | 95.5

- hydroxy: O=C(O)CC(=O)c1ccc(C(F)(F)F)cc1 | O=[C]O + [CH2]C(=O)c1ccc(C(F)(F)F)cc1 | 84.6
- 2-hydroxyethyl: O=C(CCO)CC(=O)c1ccc(C(F)(F)F)cc1 | O=[C]CCO + [CH2]C(=O)c1ccc(C(F)(F)F)cc1 | 78.4
- methyl: CC(=O)CC(=O)c1ccc(C(F)(F)F)cc1 | C[C]=O + [CH2]C(=O)c1ccc(C(F)(F)F)cc1 | 77.4
- H: O=CCC(=O)c1ccc(C(F)(F)F)cc1 | [CH]=O + [CH2]C(=O)c1ccc(C(F)(F)F)cc1 | 76.1
- vinyl: C=CC(=O)CC(=O)c1ccc(C(F)(F)F)cc1 | C=C[C]=O + [CH2]C(=O)c1ccc(C(F)(F)F)cc1 | 77.8
- difluoromethyl: O=C(CC(=O)C(F)F)c1ccc(C(F)(F)F)cc1 | [CH2]C(=O)c1ccc(C(F)(F)F)cc1 + O=[C]C(F)F | 79.6
- dihydroxyboryl: O=C(CC(=O)c1ccc(C(F)(F)F)cc1)B(O)O | O=[C]B(O)O + [CH2]C(=O)c1ccc(C(F)(F)F)cc1 | 73.5

**Proton affinity**

substituent: molecule | product | proton affinity (kcal/mol)
- silyl: C=CCC(=O)OC[SiH3] | C=CCC(=O)[OH+]C[SiH3] | 180.3
- mercapto: C=CCC(=O)OCS | C=CCC(=O)[OH+]CS | 181.4
- H: C=CCC(=O)OC | C=CCC(=O)[OH+]C | 180.7
- methylthio: C=CCC(=O)OCSC | C=CCC(=O)[OH+]CSC | 182.7
- formyl: C=CCC(=O)OCC=O | C=CCC(=O)[OH+]CC=O | 184.8
- methyl: C=CCC(=O)OCC | C=CCC(=O)[OH+]CC | 181.3
- ethyl: C=CCC(=O)OCCC | C=CCC(=O)[OH+]CCC | 182.8
- vinyl: C=CCOC(=O)CC=C | C=CC[OH+]C(=O)CC=C | 182.7
- isopropyl: C=CCC(=O)OCC(C)C | C=CCC(=O)[OH+]CC(C)C | 183.9
- hydroxymethyl: C=CCC(=O)OCCO | C=CCC(=O)[OH+]CCO | 189.0
- methoxycarbonyl: C=CCC(=O)OCC(=O)OC | C=CCC(=O)[OH+]CC(=O)OC | 186.8
- bromo: C=CCC(=O)OCBr | C=CCC(=O)[OH+]CBr | 178.2
- dihydroxyboryl: C=CCC(=O)OCB(O)O | C=CCC(=O)[OH+]CB(O)O | 188.0
- tert-butyl: C=CCC(=O)OCC(C)(C)C | C=CCC(=O)[OH+]CC(C)(C)C | 188.6
- benzyl: C=CCC(=O)OCCc1ccccc1 | C=CCC(=O)[OH+]CCc1ccccc1 | 191.9
- ethynyl: C#CCOC(=O)CC=C | C#CC[OH+]C(=O)CC=C | 177.1
- acetyl: C=CCC(=O)OCC(C)=O | C=CCC(=O)[OH+]CC(C)=O | 189.1
- carboxy: C=CCC(=O)OCC(=O)O | C=CCC(=O)[OH+]CC(=O)O | 185.0
- acetoxy: C=CCC(=O)OCOC(C)=O | C=CCC(=O)[OH+]COC(C)=O | 187.1
- hydroxy: C=CCC(=O)OCO | C=CCC(=O)[OH+]CO | 177.8
- phenyl: C=CCC(=O)OCc1ccccc1 | C=CCC(=O)[OH+]Cc1ccccc1 | 185.7
- cyclopropyl: C=CCC(=O)OCC1CC1 | C=CCC(=O)[OH+]CC1CC1 | 184.3